**Calculated isomers (gas phase, 298.15 K)**

C10H11NO4 (±3 kJ/mol)

isomer	enthalpy above the lowest of these (kJ/mol)
O=C(O)CC(=O)Nc1cccc(CO)c1	0
CC(=O)OCC(=O)Nc1cccc(O)c1	16
COC(=O)COc1cccc(C(N)=O)c1	60
CC(=O)Oc1cccc(CC[N+](=O)[O-])c1	307

C9H16N2O4S (±1.1 kJ/mol)

isomer	enthalpy above the lowest of these (kJ/mol)
CO[C@H]1C[C@H](C(N)=O)S[C@@H](NC(C)=O)[C@H]1O	0
CO[C@H]1C[C@H](C(N)=O)S[C@H](NC(C)=O)[C@@H]1O	1
CO[C@H]1C[C@H](C(N)=O)S[C@@H](NC(C)=O)[C@@H]1O	6
CO[C@H]1C[C@H](C(N)=O)S[C@H](NC(C)=O)[C@H]1O	13

C10H20O2 (±0.9 kJ/mol)

isomer	enthalpy above the lowest of these (kJ/mol)
CC(C)(C)[C@H]1CCC[C@@H](CO)O1	0
CC(C)(C)[C@H]1CCC[C@H](CO)O1	11

C5H6O2 (±0.7 kJ/mol)

isomer	enthalpy above the lowest of these (kJ/mol)
C#C/C=C/OOC	0
C#C/C=C\OOC	5

C16H24N2S (±1.2 kJ/mol)

isomer	enthalpy above the lowest of these (kJ/mol)
C(=C\[C@]1(CC2CCCCC2)CNCN1)/c1cccs1	0
C(=C/[C@]1(CC2CCCCC2)CNCN1)/c1cccs1	24

C13H14O3 (±1.1 kJ/mol)

isomer	enthalpy above the lowest of these (kJ/mol)
C=CCCOC(=O)/C=C/Oc1ccccc1	0
C=CCCOC(=O)/C=C\Oc1ccccc1	14